Conformers (calculated, gas phase, atoms numbered as in the SMILES, hydrogens last, ±0.1 kcal/mol)

COC(=O)[C@@]1(O)CCc2nn([C@H](O)C3CC3)c(CS)c21

conformer	shape	energy above the lowest (kcal/mol)
1	C1-O2-C3-O4 4°; O2-C3-C5-O6 -175°; C3-C5-O6-H24 -1°; N10-N11-C12-O13 76°; N11-C12-O13-H30 -62°; hydrogen bond O6-H···O4 2.00 Å	0.00
2	C1-O2-C3-O4 1°; O2-C3-C5-O6 -173°; C3-C5-O6-H24 -3°; N10-N11-C12-O13 -146°; N11-C12-O13-H30 52°; hydrogen bond O6-H···O4 2.01 Å	0.56
3	C1-O2-C3-O4 3°; O2-C3-C5-O6 170°; C3-C5-O6-H24 21°; N10-N11-C12-O13 51°; N11-C12-O13-H30 -46°; hydrogen bond O6-H···O4 2.04 Å; hydrogen bond O13-H···N10 2.25 Å	0.84
4	C1-O2-C3-O4 -4°; O2-C3-C5-O6 38°; C3-C5-O6-H24 -33°; N10-N11-C12-O13 79°; N11-C12-O13-H30 -63°	1.95
5	C1-O2-C3-O4 1°; O2-C3-C5-O6 54°; C3-C5-O6-H24 -75°; N10-N11-C12-O13 -127°; N11-C12-O13-H30 70°	2.97

COC(=O)[C@@]1(O)OCN[C@@H]1N

conformer	shape	energy above the lowest (kcal/mol)
1	C1-O2-C3-O4 0°; O2-C3-C5-O6 -26°; C3-C5-O6-H15 44°; N9-C10-N11-H20 -63°	0.00
2	C1-O2-C3-O4 -2°; O2-C3-C5-O6 168°; C3-C5-O6-H15 23°; N9-C10-N11-H20 -162°; hydrogen bond O6-H···O4 2.08 Å	0.72
3	C1-O2-C3-O4 -2°; O2-C3-C5-O6 170°; C3-C5-O6-H15 19°; N9-C10-N11-H20 -70°; hydrogen bond O6-H···O4 2.06 Å	1.00
4	C1-O2-C3-O4 2°; O2-C3-C5-O6 -34°; C3-C5-O6-H15 47°; N9-C10-N11-H20 75°	1.53
5	C1-O2-C3-O4 -1°; O2-C3-C5-O6 -163°; C3-C5-O6-H15 -131°; N9-C10-N11-H20 155°; hydrogen bond O6-H···N11 1.88 Å	3.14

COC(=O)C1(OC(=O)N2[C@@H]3CCCCS[C@@H]32)CCCCC1

conformer	shape	energy above the lowest (kcal/mol)
1	C1-O2-C3-O4 6°; O2-C3-C5-O6 40°; C3-C5-O6-C7 50°; C5-O6-C7-O8 -1°; O6-C7-N9-C10 -138°; C3 on C5 axial; O6 on C5 equatorial	0.00
2	C1-O2-C3-O4 -4°; O2-C3-C5-O6 -140°; C3-C5-O6-C7 52°; C5-O6-C7-O8 5°; O6-C7-N9-C10 67°; C3 on C5 axial; O6 on C5 equatorial	0.26
3	C1-O2-C3-O4 6°; O2-C3-C5-O6 35°; C3-C5-O6-C7 52°; C5-O6-C7-O8 0°; O6-C7-N9-C10 -140°; C3 on C5 equatorial; O6 on C5 axial	1.13
4	C1-O2-C3-O4 6°; O2-C3-C5-O6 40°; C3-C5-O6-C7 50°; C5-O6-C7-O8 -3°; O6-C7-N9-C10 -136°; C3 on C5 axial; O6 on C5 equatorial	1.66

COC(=O)C1(OC(=O)N2[C@@H]3CCCCS[C@H]32)CCCCC1

conformer	shape	energy above the lowest (kcal/mol)
1	C1-O2-C3-O4 -7°; O2-C3-C5-O6 -42°; C3-C5-O6-C7 -51°; C5-O6-C7-O8 3°; O6-C7-N9-C10 -138°; C3 on C5 axial; O6 on C5 equatorial	0.00
2	C1-O2-C3-O4 4°; O2-C3-C5-O6 138°; C3-C5-O6-C7 -52°; C5-O6-C7-O8 -2°; O6-C7-N9-C10 -63°; C3 on C5 axial; O6 on C5 equatorial	0.07
3	C1-O2-C3-O4 -6°; O2-C3-C5-O6 -39°; C3-C5-O6-C7 -51°; C5-O6-C7-O8 2°; O6-C7-N9-C10 -65°; C3 on C5 axial; O6 on C5 equatorial	0.08
4	C1-O2-C3-O4 -5°; O2-C3-C5-O6 -133°; C3-C5-O6-C7 52°; C5-O6-C7-O8 -1°; O6-C7-N9-C10 -64°; C3 on C5 axial; O6 on C5 equatorial	1.98
5	C1-O2-C3-O4 7°; O2-C3-C5-O6 41°; C3-C5-O6-C7 49°; C5-O6-C7-O8 -3°; O6-C7-N9-C10 -69°; C3 on C5 axial; O6 on C5 equatorial	2.63

COC(=O)[C@@]1(OC(=O)c2cc3[nH]cnc3cn2)Cc2ncncc21

conformer	shape	energy above the lowest (kcal/mol)
1	C1-O2-C3-O4 0°; O2-C3-C5-O6 168°; C3-C5-O6-C7 -69°; C5-O6-C7-O8 -1°; O6-C7-C9-C10 -174°	0.00
2	C1-O2-C3-O4 3°; O2-C3-C5-O6 28°; C3-C5-O6-C7 61°; C5-O6-C7-O8 1°; O6-C7-C9-C10 -178°	1.05
3	C1-O2-C3-O4 0°; O2-C3-C5-O6 -163°; C3-C5-O6-C7 65°; C5-O6-C7-O8 3°; O6-C7-C9-C10 174°	1.18
4	C1-O2-C3-O4 -4°; O2-C3-C5-O6 -20°; C3-C5-O6-C7 -66°; C5-O6-C7-O8 -1°; O6-C7-C9-C10 3°	1.97

COC(=O)[C@@]1(OC(F)(F)F)CCc2nsnc2C[C@@H]1OC(F)(F)F

conformer	shape	energy above the lowest (kcal/mol)
1	C1-O2-C3-O4 3°; O2-C3-C5-O6 50°; C3-C5-O6-C7 69°; C5-O6-C7-F8 -160°; C18-C19-O20-C21 100°	0.00
2	C1-O2-C3-O4 0°; O2-C3-C5-O6 19°; C3-C5-O6-C7 67°; C5-O6-C7-F8 -23°; C18-C19-O20-C21 106°	0.47
3	C1-O2-C3-O4 3°; O2-C3-C5-O6 -179°; C3-C5-O6-C7 60°; C5-O6-C7-F8 5°; C18-C19-O20-C21 100°	0.81